## Geometry, calculated (isolated molecules, Å, at the energy minimum)

55
C18H32FN3O
F 4.9603 3.0725 -1.5663
H 3.4417 2.8279 0.5111
N -0.7141 3.3754 -0.6579
H -1.2943 -4.5353 1.0824
H 0.9691 3.8217 -1.8465
N 0.2613 -1.1759 -0.4215
C -2.8078 -1.5282 0.7851
H -4.3026 -2.6588 -0.2823
C -0.3763 -1.9504 0.3625
H 2.6911 -0.8138 -1.1310
C -1.9989 -4.1539 1.8277
H -3.7029 -4.8729 0.7107
H -2.0628 -4.9190 2.6048
H 0.2509 -2.1544 3.5701
C -1.4239 -1.7035 1.4289
C 1.5061 2.3774 -0.3226
H -2.1736 -2.5564 3.2161
H -0.1274 -3.0014 0.2107
H 4.5616 0.5515 -2.1217
C -3.3617 -3.9465 1.1753
H -0.1727 -3.8408 3.8835
C 3.7187 2.4338 -1.5412
H -2.6537 -3.1059 -0.6758
H -1.1736 -0.7872 1.9556
H 0.9648 1.7837 -3.0732
H -2.7625 -0.7200 0.0561
C -1.4598 -2.8616 2.4420
O -0.6720 0.8034 0.5320
C -3.3131 -2.8193 0.1491
C 0.1006 1.9519 -2.4326
C 1.5824 0.8345 -0.3260
C 0.1598 0.2597 -0.4836
N -0.4421 4.5104 0.1656
H -3.5095 -1.2192 1.5662
C 2.8953 3.0128 -0.4172
H 3.2551 2.6295 -2.5135
H 2.1473 0.2920 -2.3551
H -1.4183 3.6007 -1.3542
H -0.8739 1.7209 0.2732
H 2.8019 4.0936 -0.5302
H 1.1082 2.6758 0.6458
C -0.4100 0.6139 -1.8744
C 0.5104 2.9513 -1.3583
H -0.1585 -0.1875 -2.5663
H 1.9248 0.5323 0.6690
H 4.4211 0.8033 -0.3831
C 2.5637 0.2443 -1.3477
H -1.1551 4.5614 0.8790
C 3.9154 0.9520 -1.3406
C -0.1079 -3.0755 3.1095
H 0.6429 -3.3995 2.3870
H -4.0929 -3.6906 1.9487
H -0.6610 2.4027 -3.0745
H -0.4756 5.3665 -0.3780
H -1.4957 0.6205 -1.7722

Structure: C[C@@H]1CCCC[C@@H]1/C=N\[C@]1(O)CC[C@@H](NN)[C@@H]2C[C@@H](F)CC[C@@H]21

31
C13H17N
H 2.5926 1.1060 -1.1605
H 3.0835 0.5261 -2.8241
H -0.0165 1.5686 0.8966
C 0.6499 -1.8415 3.3373
C 2.0584 2.5060 -2.7939
H 0.0823 -3.9071 3.2235
C 0.4596 -0.5560 2.8342
C -1.1934 -1.4346 1.3083
C -0.5285 0.2499 -1.2898
C -0.0791 -2.9138 2.8287
H 1.0315 0.2743 3.2273
C 2.4501 1.1653 -2.2288
C -1.5428 0.4120 -0.1650
H 1.3731 -2.0102 4.1229
H -1.5627 1.4787 1.7403
C -0.8588 0.9160 1.1213
H 0.7581 0.9217 -3.6237
H -2.1818 -1.6460 -0.6227
H -3.1395 -0.8521 0.6222
C 1.0468 1.4078 -2.6939
H -1.5669 -3.5519 1.4102
H 0.2898 -0.3918 -0.9517
N 0.0455 1.5308 -1.6756
H -2.3258 1.0975 -0.4966
C -1.0070 -2.7157 1.8081
H -1.0083 -0.2625 -2.1364
C -2.1274 -0.9607 0.2247
H -0.6906 2.1495 -1.9950
C -0.4666 -0.3599 1.8191
H 2.4239 2.7739 -3.7729
H 1.9505 3.3199 -2.0941

Structure: c1ccc2c(c1)CC(CNC1CC1)C2

26
C10H14OSi
H 0.4162 -2.2069 -0.5263
H -0.2002 0.4432 -4.6922
C 1.5853 -0.2467 3.9720
H 2.0583 -0.1821 4.9409
C 0.3677 -0.4139 1.4702
H 2.0878 -1.5768 0.8928
C -1.7156 1.7701 -1.8525
H -2.1955 -1.5672 -1.8706
C -0.6516 1.1484 -4.0065
H -1.2088 0.7549 2.3135
H -2.7344 1.4689 -1.6039
H -0.3143 -1.7762 -3.3817
H -0.7436 2.1736 -4.3501
O -0.3091 -0.4355 0.2864
H -1.7484 2.7651 -2.2960
H 3.1495 -1.4224 3.1002
C 0.3547 0.3685 3.7459
C -0.2534 0.2878 2.5050
C 1.5957 -1.0311 1.6824
C -1.0820 0.7793 -2.7927
H -0.1335 0.9124 4.5423
C 0.2767 -1.1545 -0.7967
Si -0.8925 -0.9950 -2.2678
H 1.2619 -0.7428 -1.0412
C 2.1953 -0.9407 2.9388
H -1.1664 1.8196 -0.9123

Structure: C=C(C)[SiH2]COc1ccccc1